Conformers, computed (gas phase, atoms numbered as in the SMILES, hydrogens last, ±0.1 kcal/mol)

CC(C)CO[SiH2]P(C)C

conformer: shape | energy above the lowest (kcal/mol)
- 1: C1-C2-C4-O5 -177°; C2-C4-O5-Si6 -179°; C4-O5-Si6-P7 177°; O5-Si6-P7-C8 51° | 0.00
- 2: C1-C2-C4-O5 176°; C2-C4-O5-Si6 157°; C4-O5-Si6-P7 -61°; O5-Si6-P7-C8 -74° | 0.00
- 3: C1-C2-C4-O5 179°; C2-C4-O5-Si6 -100°; C4-O5-Si6-P7 61°; O5-Si6-P7-C8 172° | 0.01
- 4: C1-C2-C4-O5 -62°; C2-C4-O5-Si6 -180°; C4-O5-Si6-P7 180°; O5-Si6-P7-C8 -50° | 0.13
- 5: C1-C2-C4-O5 60°; C2-C4-O5-Si6 170°; C4-O5-Si6-P7 -66°; O5-Si6-P7-C8 -75° | 0.31

CC(C)CO[SiH2][SiH3]

- 1: C1-C2-C4-O5 60°; C2-C4-O5-Si6 -178°; C4-O5-Si6-Si7 -180° | 0.00
- 2: C1-C2-C4-O5 -62°; C2-C4-O5-Si6 180°; C4-O5-Si6-Si7 180° | 0.22
- 3: C1-C2-C4-O5 175°; C2-C4-O5-Si6 163°; C4-O5-Si6-Si7 -66° | 0.36
- 4: C1-C2-C4-O5 176°; C2-C4-O5-Si6 -175°; C4-O5-Si6-Si7 65° | 0.43
- 5: C1-C2-C4-O5 176°; C2-C4-O5-Si6 -101°; C4-O5-Si6-Si7 177° | 0.49